Calculated positions (Å) and forces (eV/Å, ±0.009), a distorted molecule. Atoms in the order of the SMILES, hydrogens last

**CCCC(=O)O[C@@H](C)CP(C)C**

Energy above the relaxed shape: 4.421 eV

Positions:
C1 1.694 -2.127 2.673
C2 0.770 -3.066 1.917
C3 -0.461 -2.513 1.599
C4 -0.299 -1.650 0.407
O5 0.606 -1.524 -0.308
O6 -1.436 -0.877 0.233
C7 -1.465 0.222 -0.704
C8 -2.765 0.563 -1.103
C9 -0.576 1.355 -0.351
P10 -0.074 2.588 -1.854
C11 1.217 1.394 -2.715
C12 0.905 3.715 -0.987
H13 1.976 -1.216 1.960
H14 1.215 -1.758 3.650
H15 2.603 -2.561 3.102
H16 0.677 -3.988 2.793
H17 1.335 -3.498 1.254
H18 -1.300 -3.333 1.100
H19 -1.084 -2.139 2.418
H20 -1.010 -0.259 -1.602
H21 -2.859 1.172 -1.946
H22 -3.381 -0.369 -1.374
H23 -3.343 1.175 -0.249
H24 0.403 1.105 -0.040
H25 -1.182 1.855 0.331
H26 1.856 0.892 -1.933
H27 0.760 0.517 -3.002
H28 1.773 1.960 -3.353
H29 0.353 4.278 -0.311
H30 1.633 3.197 -0.269
H31 1.473 4.310 -1.481

Forces:
C1 0.060 2.965 0.515
C2 1.732 -2.871 9.018
C3 -5.851 -1.638 -2.967
C4 -4.211 2.801 1.201
O5 3.391 -0.364 -2.037
O6 -0.828 0.129 1.455
C7 5.005 -3.183 -2.715
C8 -6.097 -0.197 2.336
C9 0.358 1.260 -2.069
P10 -1.738 -3.563 -1.312
C11 -0.743 0.408 5.240
C12 0.429 -4.197 5.205
H13 -0.445 -1.689 1.790
H14 0.232 -0.016 -1.625
H15 0.015 -0.290 -0.827
H16 -0.276 2.122 -2.415
H17 2.339 -2.237 -4.409
H18 2.323 1.666 1.341
H19 0.558 0.524 -0.311
H20 -0.061 0.275 0.183
H21 0.537 1.079 -1.336
H22 0.799 1.289 0.730
H23 0.983 -1.454 -1.609
H24 0.702 -0.600 0.907
H25 -0.227 1.732 1.688
H26 -0.017 1.178 -0.306
H27 -1.498 -1.373 -1.855
H28 1.382 1.008 -2.122
H29 -1.467 1.160 0.947
H30 -0.695 0.280 -0.876
H31 3.309 3.790 -3.766